Isomers (computed, gas phase, 298.15 K, ±0.2 kcal/mol)

**C11H13NOS**

{"isomer": "CC#CC/N=C(/Cc1cccs1)OC", "enthalpy_above_the_lowest_of_these_kcal_per_mol": 4.1}
{"isomer": "CC#CC/N=C(\\Cc1cccs1)OC", "enthalpy_above_the_lowest_of_these_kcal_per_mol": 0.0}

**C7H12O3S2**

{"isomer": "CS(=O)(=O)[C@@H]1CCC(=O)[C@H](S)C1", "enthalpy_above_the_lowest_of_these_kcal_per_mol": 0.2}
{"isomer": "CS(=O)(=O)[C@@H]1CCC(=O)[C@@H](S)C1", "enthalpy_above_the_lowest_of_these_kcal_per_mol": 0.0}

**C4H6ClNO2**

{"isomer": "COC[C@@](O)(Cl)C#N", "enthalpy_above_the_lowest_of_these_kcal_per_mol": 27.9}
{"isomer": "O=C(CO)/N=C/CCl", "enthalpy_above_the_lowest_of_these_kcal_per_mol": 16.7}
{"isomer": "O=C(CCO)/N=C\\Cl", "enthalpy_above_the_lowest_of_these_kcal_per_mol": 13.2}
{"isomer": "NC(=O)/C=C/OCCl", "enthalpy_above_the_lowest_of_these_kcal_per_mol": 9.7}
{"isomer": "O=CCNC(=O)CCl", "enthalpy_above_the_lowest_of_these_kcal_per_mol": 0.0}